**Computed reaction energies (isolated molecules, 298.15 K, ±0.04 eV)**

{"reaction": "Nc1ccc(CSSC[N+](=O)[O-])cc1 + O[N+](=O)[O-] → Nc1ccc(CSSC[N+](=O)[O-])c([N+](=O)[O-])c1 + O", "type": "nitration of the aromatic ring with nitric acid", "reaction_enthalpy_ev": -1.253, "delta_g_ev": -1.166}